Computed reaction energies (isolated molecules, 298.15 K, machine-learned potential, ±3 kJ/mol)

| reaction | type | heat of reaction (kJ/mol) | ΔG (kJ/mol) |
| --- | --- | --- | --- |
| COc1cncc(CN)c1 + O[N+](=O)[O-] (nitric acid) → COc1cncc(CN)c1[N+](=O)[O-] + O (water) | nitration of the aromatic ring with nitric acid | -99 | -93 |
| COc1cncc(CN)c1 + ClCl (chlorine) → NCc1cncc(OCCl)c1 + Cl (hydrogen chloride) | chlorination of a saturated carbon | -125 | -123 |
| COc1cncc(CN)c1 + ClCl (chlorine) → COc1cc(CN)cnc1Cl + Cl (hydrogen chloride) | chlorination of the aromatic ring | -124 | -122 |
| COc1cncc(CN)c1 + O[N+](=O)[O-] (nitric acid) → COc1cc(CN)cnc1[N+](=O)[O-] + O (water) | nitration of the aromatic ring with nitric acid | -107 | -102 |
| COc1cncc(N(C)C)c1 + ClCl (chlorine) → COc1cncc(N(C)C)c1Cl + Cl (hydrogen chloride) | chlorination of the aromatic ring | -107 | -102 |
| COc1cncc(N(C)C)c1 + O[N+](=O)[O-] (nitric acid) → COc1cnc([N+](=O)[O-])c(N(C)C)c1 + O (water) | nitration of the aromatic ring with nitric acid | -108 | -102 |
| COc1cncc(N(C)C)c1 + ClCl (chlorine) → COc1cc(N(C)C)cnc1Cl + Cl (hydrogen chloride) | chlorination of the aromatic ring | -122 | -120 |
| COc1cncc(N(C)C)c1 + ClCl (chlorine) → COc1cncc(N(C)CCl)c1 + Cl (hydrogen chloride) | chlorination of a saturated carbon | -138 | -135 |